**Calculated reaction energies (isolated molecules, 298.15 K, ±3 kJ/mol)**

| reaction | ΔH (kJ/mol) | ΔG (kJ/mol) | log10 K |
| --- | --- | --- | --- |
| CC(=O)C(C[SiH3])=NO + O = CC(=O)C(=O)C[SiH3] + NO | 61.8 | 54.4 | -9.5 |
| COC(C)(O)C(=O)C[SiH3] = CC(=O)C(=O)C[SiH3] + CO | 49.8 | -7.9 | 1.4 |
| O=[N+]([O-])CC(Cl)C(F)(F)F = O=[N+]([O-])C=CC(F)(F)F + Cl | 61.9 | 16.6 | -2.9 |
| O=[N+]([O-])CC(O)C(F)(F)F = O=[N+]([O-])C=CC(F)(F)F + O | 60.1 | 11.6 | -2.0 |
| CN=CC1CCCC(O)O1 + O = O=CC1CCCC(O)O1 + CN | 22.5 | 16.1 | -2.8 |
| O=C(O)C1CCCC(O)O1 + O = O=CC1CCCC(O)O1 + OO | 367.3 | 359.4 | -63.0 |